**Computed geometry (gas phase, Å, at the energy minimum)**

40
C15H24Si
H -1.602 2.475 3.838
H -1.329 2.563 -2.858
C 0.128 -2.175 0.200
H 2.265 -2.175 -1.584
H 0.613 2.992 -0.507
H -1.292 -1.930 -1.446
C -0.559 -1.343 -0.892
H 1.725 2.710 -3.385
H 2.698 -0.517 -1.207
H -2.023 1.184 -2.009
H 0.276 -3.189 -0.183
C -1.422 1.513 3.382
H -3.279 1.490 2.305
Si 0.460 1.054 -2.037
C -0.253 0.813 3.661
H 0.479 1.230 4.338
H -2.864 -0.707 1.267
H -1.422 0.994 -3.657
H -0.003 1.585 0.359
C 1.504 -1.526 0.324
H -1.105 -0.521 -0.423
C -2.125 -0.280 1.933
H -1.616 -2.799 1.293
H 2.223 -2.154 0.853
C -0.669 -2.299 1.508
C -0.949 -0.986 2.189
H -0.116 -2.948 2.192
C 0.719 1.911 -0.393
C 1.897 -1.255 -1.126
H 1.620 1.165 -4.228
C 1.764 1.627 -3.250
C -1.235 1.487 -2.701
C -0.023 -0.425 3.071
C 0.577 -0.806 -1.808
C -2.361 0.959 2.519
H 0.888 -0.966 3.297
H 0.504 -1.262 -2.799
H 2.768 1.373 -2.907
H 1.418 -0.582 0.867
H 1.719 1.719 0.001

Structure: C[Si](C)(C)[C@H]1CC[C@@H](Cc2ccccc2)C1